**Conformers, computed (gas phase, atoms numbered as in the SMILES, hydrogens last, from a machine-learned potential, ±0.004 eV)**

CC(=O)O[C@H]1CCC=C1c1ccco1

| conformer | shape | relative energy (eV) |
| --- | --- | --- |
| 1 | C1-C2-O4-C5 179°; C2-O4-C5-C6 136°; C8-C9-C10-C11 -179° | 0.000 |
| 2 | C1-C2-O4-C5 180°; C2-O4-C5-C6 136°; C8-C9-C10-C11 -178° | 0.001 |
| 3 | C1-C2-O4-C5 179°; C2-O4-C5-C6 83°; C8-C9-C10-C11 178° | 0.018 |
| 4 | C1-C2-O4-C5 178°; C2-O4-C5-C6 84°; C8-C9-C10-C11 1° | 0.082 |
| 5 | C1-C2-O4-C5 -176°; C2-O4-C5-C6 -57°; C8-C9-C10-C11 177° | 0.088 |

NC(=O)[C@H]1CCOCC[C@H]1Cc1ncccn1

| conformer | shape | relative energy (eV) |
| --- | --- | --- |
| 1 | H18-N1-C2-O3 -5°; N1-C2-C4-C5 145°; C9-C10-C11-C12 -174°; C10-C11-C12-N13 -96°; hydrogen bond N1-H···N13 2.07 Å | 0.000 |
| 2 | H18-N1-C2-O3 9°; N1-C2-C4-C5 -31°; C9-C10-C11-C12 -67°; C10-C11-C12-N13 112°; hydrogen bond N1-H···O7 2.01 Å | 0.115 |
| 3 | H18-N1-C2-O3 -5°; N1-C2-C4-C5 -67°; C9-C10-C11-C12 -60°; C10-C11-C12-N13 -60°; hydrogen bond N1-H···O7 1.94 Å | 0.122 |
| 4 | H18-N1-C2-O3 -166°; N1-C2-C4-C5 140°; C9-C10-C11-C12 -168°; C10-C11-C12-N13 -95°; hydrogen bond N1-H···N13 2.09 Å | 0.131 |

NC(=O)[C@H]1CCOCC[C@@H]1Cc1ncccn1

| conformer | shape | relative energy (eV) |
| --- | --- | --- |
| 1 | H18-N1-C2-O3 -9°; N1-C2-C4-C5 134°; C9-C10-C11-C12 -63°; C10-C11-C12-N13 -88°; hydrogen bond N1-H···N13 2.20 Å | 0.000 |
| 2 | H18-N1-C2-O3 -10°; N1-C2-C4-C5 133°; C9-C10-C11-C12 -57°; C10-C11-C12-N13 -74°; hydrogen bond N1-H···N13 2.11 Å | 0.003 |
| 3 | H18-N1-C2-O3 -10°; N1-C2-C4-C5 131°; C9-C10-C11-C12 -62°; C10-C11-C12-N13 -85°; hydrogen bond N1-H···N13 2.15 Å | 0.045 |

CC(=O)Nc1nc(C[C@H]2CCNC2)cc(N(C)C)n1

| conformer | shape | relative energy (eV) |
| --- | --- | --- |
| 1 | C1-C2-N4-C5 0°; C2-N4-C5-N6 0°; N6-C7-C8-C9 -65°; C7-C8-C9-C10 177°; C14-C15-N16-C17 -10° | 0.000 |
| 2 | C1-C2-N4-C5 -2°; C2-N4-C5-N6 179°; N6-C7-C8-C9 63°; C7-C8-C9-C10 64°; C14-C15-N16-C17 10° | 0.031 |
| 3 | C1-C2-N4-C5 -1°; C2-N4-C5-N6 -4°; N6-C7-C8-C9 60°; C7-C8-C9-C10 62°; C14-C15-N16-C17 -171° | 0.040 |
| 4 | C1-C2-N4-C5 0°; C2-N4-C5-N6 -2°; N6-C7-C8-C9 82°; C7-C8-C9-C10 177°; C14-C15-N16-C17 -7° | 0.045 |
| 5 | C1-C2-N4-C5 0°; C2-N4-C5-N6 -5°; N6-C7-C8-C9 64°; C7-C8-C9-C10 64°; C14-C15-N16-C17 -170° | 0.051 |

C[C@H]1CS[C@@H]([N+](=O)[O-])Cc2cc([N+](=O)[O-])c(OC#N)nc21

| conformer | shape | relative energy (eV) |
| --- | --- | --- |
| 1 | S4-C5-N6-O7 -159°; C11-C12-N13-O14 -20°; C12-C16-O17-C18 -178° | 0.000 |
| 2 | S4-C5-N6-O7 -158°; C11-C12-N13-O14 21°; C12-C16-O17-C18 177° | 0.007 |
| 3 | S4-C5-N6-O7 -104°; C11-C12-N13-O14 21°; C12-C16-O17-C18 176° | 0.037 |
| 4 | S4-C5-N6-O7 -103°; C11-C12-N13-O14 157°; C12-C16-O17-C18 -178° | 0.039 |

O=S(=O)(Nc1ccccc1)c1cnoc1

| conformer | shape | relative energy (eV) |
| --- | --- | --- |
| 1 | O1-S2-N4-C5 -169°; S2-N4-C5-C6 115°; O1-S2-C11-C12 -175° | 0.000 |
| 2 | O1-S2-N4-C5 -59°; S2-N4-C5-C6 64°; O1-S2-C11-C12 -158° | 0.001 |
| 3 | O1-S2-N4-C5 166°; S2-N4-C5-C6 -81°; O1-S2-C11-C12 -162° | 0.131 |